**Bond strengths of CSCSCCO (calculated, isolated molecules, 298.15 K, from a machine-learned potential, ±1.8 kJ/mol)**

bond,radicals formed,bond dissociation enthalpy (kJ/mol)
C-S,[CH3] + OCCSC[S],306.7
C-S,C[S] + [CH2]SCCO,279.7
C-S,[CH2]SC + OCC[S],282.2
C-S,CSC[S] + [CH2]CO,318.6
C-C,[CH2]SCSC + [CH2]O,341.0
C-O,[CH2]CSCSC + [OH],395.7
C-H,[CH2]SCSCCO + [H],396.0
C-H,CS[CH]SCCO + [H],376.9
C-H,CSCS[CH]CO + [H],398.8
C-H,CSCSC[CH]O + [H],390.6
O-H,CSCSCC[O] + [H],446.4